Calculated conformers (isolated molecules, atoms numbered as in the SMILES, hydrogens last, from a machine-learned potential, ±0.1 kcal/mol)

NC[C@@H](C=O)C[N+](=O)[O-]:

conformer: shape | relative energy (kcal/mol)
1: H10-N1-C2-C3 -161°; N1-C2-C3-C4 -65°; C2-C3-C4-O5 -5°; C2-C3-C6-N7 72°; C3-C6-N7-O8 28° | 0.00
2: H10-N1-C2-C3 -69°; N1-C2-C3-C4 -69°; C2-C3-C4-O5 118°; C2-C3-C6-N7 57°; C3-C6-N7-O8 76° | 0.36
3: H10-N1-C2-C3 74°; N1-C2-C3-C4 68°; C2-C3-C4-O5 133°; C2-C3-C6-N7 64°; C3-C6-N7-O8 50° | 0.62
4: H10-N1-C2-C3 -73°; N1-C2-C3-C4 69°; C2-C3-C4-O5 -11°; C2-C3-C6-N7 -59°; C3-C6-N7-O8 -58° | 0.94
5: H10-N1-C2-C3 -163°; N1-C2-C3-C4 172°; C2-C3-C4-O5 162°; C2-C3-C6-N7 -46°; C3-C6-N7-O8 108° | 1.73

NC[C@@H](C=O)Cc1ccccc1:

1: H13-N1-C2-C3 167°; N1-C2-C3-C4 63°; C2-C3-C4-O5 7°; C2-C3-C6-C7 65°; C3-C6-C7-C8 72° | 0.00
2: H13-N1-C2-C3 167°; N1-C2-C3-C4 62°; C2-C3-C4-O5 10°; C2-C3-C6-C7 175°; C3-C6-C7-C8 106° | 0.48
3: H13-N1-C2-C3 168°; N1-C2-C3-C4 -61°; C2-C3-C4-O5 141°; C2-C3-C6-C7 58°; C3-C6-C7-C8 -110° | 0.56
4: H13-N1-C2-C3 76°; N1-C2-C3-C4 -66°; C2-C3-C4-O5 -2°; C2-C3-C6-C7 174°; C3-C6-C7-C8 107° | 0.57
5: H13-N1-C2-C3 170°; N1-C2-C3-C4 66°; C2-C3-C4-O5 1°; C2-C3-C6-C7 -56°; C3-C6-C7-C8 -81° | 0.73

NC[C@@H](Cl)C=O:

1: H7-N1-C2-C3 -161°; N1-C2-C3-Cl4 174°; C2-C3-C5-O6 2° | 0.00
2: H7-N1-C2-C3 58°; N1-C2-C3-Cl4 -60°; C2-C3-C5-O6 15° | 0.19
3: H7-N1-C2-C3 -69°; N1-C2-C3-Cl4 67°; C2-C3-C5-O6 14° | 0.63
4: H7-N1-C2-C3 -58°; N1-C2-C3-Cl4 60°; C2-C3-C5-O6 90° | 0.86
5: H7-N1-C2-C3 57°; N1-C2-C3-Cl4 175°; C2-C3-C5-O6 93° | 0.96